## Calculated bond lengths and angles of O=S(=O)(c1snnc1S)N(B(O)O)c1cn[nH]n1 (isolated molecules, atoms numbered as in the SMILES, hydrogens last)

bond: length (Å)
O1=S2: 1.421
S2=O3: 1.429
S2-C4: 1.740
C4:S5: 1.692
S5:N6: 1.662
N6:N7: 1.292
N7:C8: 1.369
C8-S9: 1.741
S2-N10: 1.639
N10-B11: 1.475
B11-O12: 1.356
B11-O13: 1.347
N10-C14: 1.414
C14:C15: 1.399
C15:N16: 1.330
N16:N17: 1.324
N17:N18: 1.317
C8:C4: 1.376
N18:C14: 1.332

angle: value (degrees)
O1-S2-O3: 121.1
O1-S2-C4: 106.0
O1-S2-N10: 109.6
O3-S2-C4: 108.5
O3-S2-N10: 106.9
C4-S2-N10: 103.4
S2-C4-S5: 123.4
S2-C4-C8: 128.3
S5-C4-C8: 108.1
C4-S5-N6: 92.6
S5-N6-N7: 112.7
N6-N7-C8: 113.4
N7-C8-S9: 120.5
N7-C8-C4: 113.2